Conformers of OC/C=C\CS (calculated, gas phase, atoms numbered as in the SMILES, hydrogens last, ±0.004 eV)

conformer: shape | ΔE (eV)
1: H7-O1-C2-C3 61°; O1-C2-C3-C4 -92°; C3-C4-C5-S6 77°; C4-C5-S6-H14 52° | 0.000
2: H7-O1-C2-C3 56°; O1-C2-C3-C4 -126°; C3-C4-C5-S6 120°; C4-C5-S6-H14 -58° | 0.010
3: H7-O1-C2-C3 58°; O1-C2-C3-C4 4°; C3-C4-C5-S6 -83°; C4-C5-S6-H14 -180° | 0.016
4: H7-O1-C2-C3 -64°; O1-C2-C3-C4 96°; C3-C4-C5-S6 -81°; C4-C5-S6-H14 176° | 0.017
5: H7-O1-C2-C3 -58°; O1-C2-C3-C4 -67°; C3-C4-C5-S6 105°; C4-C5-S6-H14 -68° | 0.023